Calculated bond lengths and angles (isolated molecules, atoms numbered as in the SMILES, hydrogens last):

CC(=O)[C@@H](P(C)C)S(=O)(=O)[C@@H]1CC[C@H](C#N)C[C@]1(Cl)C(=O)O:

bond      length (Å)
C1-C2     1.503
C2=O3     1.213
C2-C4     1.530
C4-P5     1.880
P5-C6     1.834
P5-C7     1.838
C4-S8     1.785
S8=O9     1.437
S8=O10    1.437
S8-C11    1.834
C11-C12   1.528
C12-C13   1.524
C13-C14   1.531
C14-C15   1.464
C15#N16   1.156
C14-C17   1.532
C17-C18   1.524
C18-Cl19  1.814
C18-C20   1.528
C20=O21   1.202
C20-O22   1.333
C18-C11   1.537

angle      value (degrees)
C1-C2-O3   121.4
C1-C2-C4   120.9
O3-C2-C4   117.7
C2-C4-P5   121.3
C2-C4-S8   110.7
P5-C4-S8   109.9
C4-P5-C6   104.5
C4-P5-C7   97.9
C6-P5-C7   101.2
C4-S8-O9   108.7
C4-S8-O10  108.2
C4-S8-C11  103.2
O9-S8-O10  118.7
O9-S8-C11  108.6

COc1c(SC)cc2sc(C(F)F)nc2c1C(F)F:

bond     length (Å)
C1-O2    1.434
O2-C3    1.363
C3:C4    1.420
C4-S5    1.754
S5-C6    1.796
C4:C7    1.387
C7:C8    1.395
C8:S9    1.729
S9:C10   1.736
C10-C11  1.496
C11-F12  1.355
C11-F13  1.355
C10:N14  1.294
N14:C15  1.382
C15:C16  1.405
C16-C17  1.500
C17-F18  1.356
C17-F19  1.364
C16:C3   1.385
C15:C8   1.401

angle       value (degrees)
C1-O2-C3    114.1
O2-C3-C4    118.0
O2-C3-C16   120.5
C4-C3-C16   121.4
C3-C4-S5    115.4
C3-C4-C7    120.2
S5-C4-C7    124.3
C4-S5-C6    101.6
C4-C7-C8    118.2
C7-C8-S9    128.5
C7-C8-C15   121.8
S9-C8-C15   109.7
C8-S9-C10   88.4
S9-C10-C11  121.6